Tautomeric equilibria (calculated, isolated molecules, 298.15 K, ±1.9 kJ/mol):

tautomer A                tautomer B                ΔH (A to B) (kJ/mol)  ΔG (A to B) (kJ/mol)
CC(=O)Oc1ccc(N(C)C)cn1    C=C(O)Oc1ccc(N(C)C)cn1    89.1                  94.1
O=C(CCCl)N=Cc1ccc(Cl)cc1  OC(=CCCl)N=Cc1ccc(Cl)cc1  50.1                  51.0
CCCNC(=O)C(CN)CO          CCCN=C(O)C(CN)CO          64.1                  61.5
CCCNC(=O)C(CN)CO          CCCNC(O)=C(CN)CO          110.0                 106.1
O=C(O)CC=CC[N+](=O)[O-]   O=C(O)CC=CC=[N+]([O-])O   26.2                  27.1
O=C(O)CC=CC[N+](=O)[O-]   O=[N+]([O-])CC=CC=C(O)O   76.5                  82.9
O=C(O)CC=CC[N+](=O)[O-]   [O-][N+](O)=CC=CC=C(O)O   102.7                 103.1
N#Cc1cnnc(N)n1            N#Cc1cnnc(=N)[nH]1        92.3                  91.1
N#Cc1cnnc(N)n1            N#Cc1cn[nH]c(=N)n1        49.8                  49.2
CC(=O)OCCc1cccc(CN)c1     C=C(O)OCCc1cccc(CN)c1     111.0                 108.1
CSc1cnc(C(C)=O)cn1        C=C(O)c1cnc(SC)cn1        38.1                  41.1
NC(=O)C1CCN=N1            NC(O)=C1CCN=N1            64.0                  64.2
NC(=O)C1CCN=N1            N=C(O)C1=NNCC1            28.7                  32.1
NC(=O)C1CCN=N1            N=C(O)C1CCN=N1            55.4                  56.7
NC(=O)C1CCN=N1            NC(=O)C1=NNCC1            -19.5                 -19.5